# Isomers (computed, gas phase, 298.15 K)

## C16H22N4O2S (±1.4 kJ/mol)

isomer: enthalpy above the lowest of these (kJ/mol)
NC[C@H]1CCC[C@@H]1OC(=O)c1cc(C#C[C@@H]2CCNCN2)ns1: 0.0
NC[C@H]1CCC[C@@H]1OC(=O)c1cc(C#C[C@H]2CCNCN2)ns1: 1.4
NC[C@H]1CCC[C@H]1OC(=O)c1cc(C#C[C@H]2CCNCN2)ns1: 2.4
NC[C@H]1CCC[C@H]1OC(=O)c1cc(C#C[C@@H]2CCNCN2)ns1: 8.1

## C7H12N2O2 (±2 kJ/mol)

CC(C)(C)[C@H]1NC(=O)NC1=O: 0.0
CC#CN[C@H](C(=O)O)N(C)C: 327.9
CCN(C)c1oncc1OC: 402.3

## C5H9NO (±1.4 kJ/mol)

O=CN1CCCC1: 0.0
N=C(O)CC1CC1: 78.1
C=C/C=N/CCO: 127.9
C=C[C@H]1NCCO1: 128.4
C1N[C@H]2CC[C@H]2O1: 131.7
C=CC/N=C/CO: 142.6
NC1=C[C@H](CO)C1: 146.7
C#C[C@H](O)CCN: 195.8

## C3H7NO4S (±1.7 kJ/mol)

CS(=O)(=O)CC(=O)NO: 0.0
CSCC(O)(O)[N+](=O)[O-]: 96.0
CS(=O)(=O)C[C@H](O)N=O: 107.5
CO[C@](O)(S)C[N+](=O)[O-]: 149.7
C[S@](=O)C[C@@H](O)[N+](=O)[O-]: 185.2
C[S@](=O)[C@@H](O)C[N+](=O)[O-]: 194.0

## C8H11BrO3 (±0.9 kJ/mol)

COC(=O)[C@H]1CCC(=O)[C@H](Br)C1: 0.0
COC(=O)[C@H]1CCC(=O)[C@@H](Br)C1: 8.1

## C15H24N6OSSi (±1.4 kJ/mol)

C[C@H]1CCC[C@]1(C(=O)Nc1cnc(NN)c2nsnc12)[Si](C)(C)C: 0.0
C[C@H]1CCC[C@@]1(C(=O)Nc1cnc(NN)c2nsnc12)[Si](C)(C)C: 0.8

## C12H14O (±2 kJ/mol)

C1=C[C@H](Oc2ccccc2)CCC1: 0.0
COC1=C[C@H](c2ccc(C)cc2)C1: 90.9
CC[C@H]1C=C(Oc2ccccc2)C1: 95.4
C1=C(c2ccco2)[C@H](C2CC2)CC1: 108.1
Cc1ccc(C2=C[C@H]2CCO)cc1: 158.7
C1=C(C2CCC2)C[C@H]1c1ccco1: 207.1

## C6H8F3NO (±2 kJ/mol)

N#CCC[C@H](CO)C(F)(F)F: 0.0
N#C[C@H](CCCO)C(F)(F)F: 13.7
COCC[C@H](C#N)C(F)(F)F: 51.6
C#C[C@H](CN)COC(F)(F)F: 159.0
C=C(C)[C@H](CC(F)(F)F)N=O: 231.8
C=CC[C@H](CC(F)(F)F)N=O: 242.1